Bond strengths (calculated, gas phase, 298.15 K, ±0.6 kcal/mol)

CN(C=O)C[SiH3]:

| bond | radicals formed | bond dissociation enthalpy (kcal/mol) |
| --- | --- | --- |
| C-Si | [CH2]N(C)C=O + [SiH3] | 76.1 |
| C-N | [CH3] + O=C[N]C[SiH3] | 87.2 |
| C-H | CN([CH][SiH3])C=O + [H] | 87.4 |
| C-N | C[N]C=O + [CH2][SiH3] | 87.8 |
| C-N | C[N]C[SiH3] + [CH]=O | 90.7 |
| Si-H | CN(C=O)C[SiH2] + [H] | 92.3 |
| C-H | [CH2]N(C=O)C[SiH3] + [H] | 93.1 |
| C-H | CN([C]=O)C[SiH3] + [H] | 94.5 |

CN(C=O)Cc1ccc(C#N)cc1:

| bond | radicals formed | bond dissociation enthalpy (kcal/mol) |
| --- | --- | --- |
| C-N | C[N]C=O + [CH2]c1ccc(C#N)cc1 | 80.7 |
| C-H | CN([CH]c1ccc(C#N)cc1)C=O + [H] | 85.6 |
| C-N | [CH3] + N#Cc1ccc(C[N]C=O)cc1 | 94.0 |
| C-N | C[N]Cc1ccc(C#N)cc1 + [CH]=O | 94.1 |
| C-H | [CH2]N(C=O)Cc1ccc(C#N)cc1 + [H] | 94.3 |
| C-H | CN([C]=O)Cc1ccc(C#N)cc1 + [H] | 94.8 |
| C-C | [CH2]N(C)C=O + N#Cc1cc[c]cc1 | 96.6 |
| C-H | CN(C=O)Cc1[c]cc(C#N)cc1 + [H] | 113.2 |
| C-H | CN(C=O)Cc1c[c]c(C#N)cc1 + [H] | 114.5 |
| C-C | CN(C=O)Cc1cc[c]cc1 + [C]#N | 133.8 |

CN(C=O)Cc1ccc(C(F)(F)F)cc1:

| bond | radicals formed | bond dissociation enthalpy (kcal/mol) |
| --- | --- | --- |
| C-N | C[N]C=O + [CH2]c1ccc(C(F)(F)F)cc1 | 81.5 |
| C-H | CN([CH]c1ccc(C(F)(F)F)cc1)C=O + [H] | 86.3 |
| C-N | [CH3] + O=C[N]Cc1ccc(C(F)(F)F)cc1 | 93.9 |
| C-H | [CH2]N(C=O)Cc1ccc(C(F)(F)F)cc1 + [H] | 94.2 |
| C-N | C[N]Cc1ccc(C(F)(F)F)cc1 + [CH]=O | 94.3 |
| C-H | CN([C]=O)Cc1ccc(C(F)(F)F)cc1 + [H] | 94.7 |
| C-C | [CH2]N(C)C=O + FC(F)(F)c1cc[c]cc1 | 96.5 |
| C-C | CN(C=O)Cc1cc[c]cc1 + F[C](F)F | 110.6 |
| C-H | CN(C=O)Cc1[c]cc(C(F)(F)F)cc1 + [H] | 113.1 |
| C-H | CN(C=O)Cc1c[c]c(C(F)(F)F)cc1 + [H] | 114.1 |
| C-F | CN(C=O)Cc1ccc([C](F)F)cc1 + [F] | 119.1 |

CN(C=O)Cc1ccc(F)cc1:

| bond | radicals formed | bond dissociation enthalpy (kcal/mol) |
| --- | --- | --- |
| C-N | C[N]C=O + [CH2]c1ccc(F)cc1 | 81.9 |
| C-H | CN([CH]c1ccc(F)cc1)C=O + [H] | 86.8 |
| C-N | [CH3] + O=C[N]Cc1ccc(F)cc1 | 93.7 |
| C-H | [CH2]N(C=O)Cc1ccc(F)cc1 + [H] | 94.1 |
| C-H | CN([C]=O)Cc1ccc(F)cc1 + [H] | 94.6 |
| C-N | C[N]Cc1ccc(F)cc1 + [CH]=O | 94.7 |
| C-C | [CH2]N(C)C=O + Fc1cc[c]cc1 | 97.0 |
| C-H | CN(C=O)Cc1[c]cc(F)cc1 + [H] | 112.8 |
| C-H | CN(C=O)Cc1c[c]c(F)cc1 + [H] | 115.1 |
| C-F | CN(C=O)Cc1cc[c]cc1 + [F] | 126.6 |